# Electron affinities of radicals (calculated, gas phase, 298.15 K, machine-learned potential, ±0.03 eV)

radical	anion	electron affinity (eV)
C=CC([S])CC(C=C)c1cccs1	C=CC([S-])CC(C=C)c1cccs1	2.487
C=CC([S])CC(C=C)c1ccc(C#N)cc1	C=CC([S-])CC(C=C)c1ccc(C#N)cc1	2.720